## Vibrations, calculated (isolated molecules, harmonic)

### c1cc2nsnc2cn1, C5H3N3S

Vibrational wavenumbers, cm⁻¹: 186, 234, 389, 424, 507, 546, 584, 602, 686, 797, 827, 840, 871, 877, 938, 942, 991, 1027, 1191, 1262, 1276, 1364, 1388, 1459, 1496, 1550, 1634, 3182, 3197, 3224
Zero-point energy: 49.3 kcal/mol
Entropy at 298.15 K (vibrations below 60 cm^-1 counted as 60): 331.5 J/(mol K)
Rotational constants (GHz): 3.928, 1.259, 0.953

### CCCC(=O)[C@@H](O)c1ccc(C(F)(F)F)cc1, C12H13F3O2

Vibrational wavenumbers, cm⁻¹: 3, 21, 41, 53, 61, 101, 129, 145, 184, 220, 241, 272, 282, 324, 373, 391, 400, 410, 423, 470, 485, 536, 558, 585, 616, 639, 667, 679, 756, 767, 785, 847, 851, 858, 895, 900, 917, 979, 995, 1036, 1053, 1078, 1091, 1091, 1123, 1145, 1164, 1180, 1200, 1206, 1220, 1233, 1270, 1298, 1317, 1339, 1358, 1367, 1377, 1399, 1423, 1430, 1448, 1470, 1494, 1506, 1511, 1556, 1632, 1667, 1765, 3008, 3035, 3036, 3058, 3090, 3098, 3117, 3122, 3177, 3196, 3211, 3214, 3684
Zero-point energy: 146.3 kcal/mol
Entropy at 298.15 K (vibrations below 60 cm^-1 counted as 60): 542.4 J/(mol K)
Rotational constants (GHz): 0.861, 0.245, 0.221

### C1CN[C@@H]2SCN[C@@H]3[C@@H](O[C@H]4Cc5nn[nH]c54)CCC[C@@]23C1, C15H23N5OS

Vibrational wavenumbers, cm⁻¹: 18, 34, 54, 71, 92, 122, 145, 161, 169, 209, 226, 248, 264, 266, 293, 320, 339, 353, 398, 417, 434, 448, 466, 472, 506, 512, 533, 540, 562, 602, 662, 676, 700, 716, 731, 749, 752, 774, 785, 794, 853, 866, 868, 886, 896, 902, 948, 958, 963, 970, 995, 1005, 1008, 1020, 1035, 1055, 1078, 1083, 1090, 1101, 1118, 1130, 1149, 1160, 1163, 1173, 1176, 1191, 1194, 1201, 1220, 1228, 1233, 1239, 1260, 1266, 1292, 1308, 1320, 1322, 1331, 1332, 1339, 1343, 1360, 1368, 1373, 1381, 1386, 1394, 1397, 1402, 1415, 1425, 1473, 1480, 1487, 1489, 1492, 1496, 1498, 1500, 1508, 1513, 1529, 1600, 2949, 2959, 2998, 3020, 3026, 3032, 3039, 3043, 3061, 3064, 3066, 3075, 3082, 3085, 3088, 3093, 3101, 3112, 3123, 3145, 3542, 3566, 3672
Zero-point energy: 242.7 kcal/mol
Entropy at 298.15 K (vibrations below 60 cm^-1 counted as 60): 578.8 J/(mol K)
Rotational constants (GHz): 0.655, 0.133, 0.121

### C1CN[C@@H]2SCN[C@@H]3[C@@H](O[C@H]4Cc5nn[nH]c54)CCC[C@]23C1, C15H23N5OS

Vibrational wavenumbers, cm⁻¹: 10, 34, 63, 78, 117, 124, 159, 161, 179, 200, 215, 264, 277, 296, 319, 325, 344, 372, 382, 399, 419, 448, 455, 486, 526, 542, 546, 553, 568, 610, 676, 688, 703, 704, 710, 756, 775, 791, 804, 827, 829, 872, 882, 890, 900, 909, 926, 959, 971, 980, 993, 1004, 1023, 1036, 1037, 1055, 1057, 1077, 1094, 1098, 1111, 1116, 1149, 1154, 1166, 1168, 1169, 1187, 1191, 1206, 1218, 1224, 1236, 1238, 1245, 1274, 1289, 1298, 1303, 1322, 1333, 1335, 1341, 1350, 1361, 1371, 1376, 1380, 1383, 1394, 1395, 1399, 1410, 1418, 1472, 1473, 1480, 1483, 1488, 1490, 1494, 1509, 1511, 1516, 1521, 1594, 2881, 2936, 2996, 3000, 3006, 3033, 3039, 3041, 3047, 3049, 3049, 3084, 3087, 3087, 3093, 3095, 3112, 3125, 3128, 3148, 3515, 3523, 3669
Zero-point energy: 242.7 kcal/mol
Entropy at 298.15 K (vibrations below 60 cm^-1 counted as 60): 571.4 J/(mol K)
Rotational constants (GHz): 0.495, 0.162, 0.148

### CS(=O)(=O)CC(=O)C[N+](=O)[O-], C4H7NO5S

Vibrational wavenumbers, cm⁻¹: 25, 45, 70, 101, 139, 161, 194, 251, 275, 348, 376, 430, 451, 490, 523, 576, 643, 692, 756, 789, 847, 919, 943, 971, 987, 1006, 1114, 1187, 1218, 1224, 1285, 1345, 1360, 1384, 1406, 1450, 1459, 1464, 1465, 1617, 1779, 3065, 3092, 3100, 3164, 3172, 3175, 3183
Zero-point energy: 79.6 kcal/mol
Entropy at 298.15 K (vibrations below 60 cm^-1 counted as 60): 449.5 J/(mol K)
Rotational constants (GHz): 1.895, 0.571, 0.526

### CP(C)/C=N/CCl, C4H9ClNP

Vibrational wavenumbers, cm⁻¹: 38, 80, 119, 148, 168, 190, 246, 309, 329, 368, 486, 684, 733, 744, 795, 838, 902, 907, 963, 972, 1009, 1057, 1221, 1319, 1320, 1331, 1356, 1461, 1463, 1477, 1480, 1501, 1652, 2972, 3035, 3037, 3042, 3126, 3131, 3133, 3142, 3146
Zero-point energy: 79.2 kcal/mol
Entropy at 298.15 K (vibrations below 60 cm^-1 counted as 60): 407.3 J/(mol K)
Rotational constants (GHz): 3.729, 0.712, 0.703